Calculated positions (Å), relaxed molecules. Atoms in the order of the SMILES, hydrogens last

## OCCCOCOCc1ccc(Cl)cc1

30
OCCCOCOCc1ccc(Cl)cc1
O 0.745 0.422 2.698
C 0.192 -0.878 2.818
C -1.328 -0.867 2.830
C -1.916 -0.569 1.468
O -1.463 0.708 1.035
C -1.799 0.951 -0.316
O -1.205 2.120 -0.747
C 0.225 2.116 -0.701
C 0.841 0.927 -1.384
C 1.565 -0.013 -0.657
C 2.117 -1.127 -1.286
C 1.929 -1.294 -2.649
Cl 2.604 -2.678 -3.440
C 1.210 -0.367 -3.396
C 0.670 0.740 -2.757
H 0.169 0.896 2.087
H 0.542 -1.522 2.000
H 0.575 -1.292 3.750
H -1.694 -1.846 3.147
H -1.675 -0.131 3.558
H -1.590 -1.329 0.747
H -3.010 -0.580 1.501
H -1.478 0.088 -0.914
H -2.876 1.099 -0.417
H 0.567 2.169 0.333
H 0.510 3.039 -1.202
H 1.701 0.122 0.409
H 2.683 -1.857 -0.727
H 1.084 -0.515 -4.459
H 0.106 1.465 -3.327

Bonds of each atom but hydrogen, with their lengths:
O1: C2 1.418, H16 0.964
C2: O1 1.418, C3 1.520, H17 1.098, H18 1.089
C3: C2 1.520, C4 1.513, H19 1.092, H20 1.092
C4: C3 1.513, O5 1.422, H21 1.097, H22 1.095
O5: C4 1.422, C6 1.413
C6: O5 1.413, O7 1.380, H23 1.098, H24 1.092
O7: C6 1.380, C8 1.431
C8: O7 1.431, C9 1.503, H25 1.090, H26 1.088
C9: C8 1.503, C10 1.392, C15 1.396
C10: C9 1.392, C11 1.393, H27 1.083
C11: C10 1.393, C12 1.386, H28 1.080
C12: C11 1.386, Cl13 1.731, C14 1.391
Cl13: C12 1.731
C14: C12 1.391, C15 1.388, H29 1.081
C15: C9 1.396, C14 1.388, H30 1.081

Angles: O1–C2–C3 113°, C2–C3–C4 113°, C3–C4–O5 109°, C4–O5–C6 112°, O5–C6–O7 110°, C6–O7–C8 115°, O7–C8–C9 113°, C8–C9–C10 121°, C8–C9–C15 120°, C10–C9–C15 119°, C9–C10–C11 121°, C10–C11–C12 119°, C11–C12–Cl13 120°, C11–C12–C14 121°, Cl13–C12–C14 119°, C12–C14–C15 119°, C9–C15–C14 121°

## C=C[C@@H](S/C=C/CC(=O)O)C(=C)C

27
C=C[C@@H](S/C=C/CC(=O)O)C(=C)C
C -2.997 0.022 1.782
C -2.954 -0.260 0.482
C -2.127 0.431 -0.568
S -1.047 1.761 0.072
C 0.224 0.801 0.800
C 1.502 1.183 0.790
C 2.570 0.425 1.508
C 3.763 0.143 0.632
O 3.978 0.627 -0.446
O 4.607 -0.728 1.223
C -1.336 -0.515 -1.440
C -1.076 -1.769 -1.062
C -0.834 0.050 -2.734
H -2.397 0.814 2.208
H -3.650 -0.531 2.441
H -3.577 -1.058 0.094
H -2.808 0.990 -1.218
H -0.089 -0.104 1.307
H 1.803 2.071 0.250
H 2.194 -0.519 1.903
H 2.948 0.986 2.368
H 5.349 -0.838 0.617
H -0.492 -2.424 -1.694
H -1.431 -2.168 -0.122
H -0.171 0.895 -2.551
H -1.663 0.415 -3.342
H -0.292 -0.703 -3.303

Bonds of each atom but hydrogen, with their lengths:
C1: C2 1.331, H14 1.081, H15 1.080
C2: C1 1.331, C3 1.505, H16 1.084
C3: C2 1.505, S4 1.829, C11 1.510, H17 1.095
S4: C3 1.829, C5 1.751
C5: S4 1.751, C6 1.334, H18 1.084
C6: C5 1.334, C7 1.494, H19 1.082
C7: C6 1.494, C8 1.507, H20 1.090, H21 1.094
C8: C7 1.507, O9 1.201, O10 1.349
O9: C8 1.201
O10: C8 1.349, H22 0.964
C11: C3 1.510, C12 1.335, C13 1.499
C12: C11 1.335, H23 1.081, H24 1.081
C13: C11 1.499, H25 1.090, H26 1.091, H27 1.088

Angles: C1–C2–C3 127°, C2–C3–S4 114°, C2–C3–C11 114°, S4–C3–C11 110°, C3–S4–C5 100°, S4–C5–C6 122°, C5–C6–C7 122°, C6–C7–C8 112°, C7–C8–O9 126°, C7–C8–O10 111°, O9–C8–O10 123°, C3–C11–C12 122°, C3–C11–C13 116°, C12–C11–C13 122°

C3 [C@@H]: H17, S4, C11 clockwise seen from C2
C5=C6 E: S4 and C7 on opposite sides

## O=N[C@@H](C[C@H]1CO1)C(F)(F)F

17
O=N[C@@H](C[C@H]1CO1)C(F)(F)F
O -1.447 2.155 0.733
N -1.720 0.982 0.756
C -1.023 0.210 -0.319
C 0.175 -0.491 0.319
C 1.276 0.481 0.624
C 2.673 0.125 0.394
O 1.974 0.975 -0.520
C -2.018 -0.783 -0.876
F -1.484 -1.455 -1.900
F -2.402 -1.676 0.036
F -3.112 -0.164 -1.323
H -0.711 0.885 -1.116
H 0.545 -1.241 -0.380
H -0.147 -1.001 1.228
H 1.062 1.243 1.365
H 2.907 -0.860 0.011
H 3.450 0.613 0.967

Bonds of each atom but hydrogen, with their lengths:
O1: N2 1.205
N2: O1 1.205, C3 1.496
C3: N2 1.496, C4 1.528, C8 1.512, H12 1.090
C4: C3 1.528, C5 1.500, H13 1.090, H14 1.091
C5: C4 1.500, C6 1.460, O7 1.428, H15 1.084
C6: C5 1.460, O7 1.431, H16 1.082, H17 1.082
O7: C5 1.428, C6 1.431
C8: C3 1.512, F9 1.336, F10 1.333, F11 1.334
F9: C8 1.336
F10: C8 1.333
F11: C8 1.334

Angles: O1–N2–C3 113°, N2–C3–C4 108°, N2–C3–C8 107°, C4–C3–C8 112°, C3–C4–C5 111°, C4–C5–C6 121°, C4–C5–O7 115°, C6–C5–O7 59°, C5–C6–O7 59°, C5–O7–C6 61°, C3–C8–F9 110°, C3–C8–F10 112°, C3–C8–F11 111°, F9–C8–F10 108°, F9–C8–F11 108°, F10–C8–F11 108°

C3 [C@@H]: H12, C4, C8 clockwise seen from N2

## NC(N)CCl

12
NC(N)CCl
N -0.387 -1.384 -0.181
C 0.210 -0.187 0.392
N 1.366 0.396 -0.271
C -0.860 0.874 0.543
Cl -1.473 1.400 -1.058
H -0.735 -1.183 -1.111
H 0.305 -2.115 -0.269
H 0.524 -0.444 1.407
H 2.105 -0.289 -0.355
H 1.116 0.689 -1.207
H -1.714 0.484 1.087
H -0.458 1.759 1.023

Bonds of each atom but hydrogen, with their lengths:
N1: C2 1.455, H6 1.013, H7 1.010
C2: N1 1.455, N3 1.455, C4 1.514, H8 1.093
N3: C2 1.455, H9 1.011, H10 1.012
C4: C2 1.514, Cl5 1.793, H11 1.085, H12 1.084
Cl5: C4 1.793

Angles: N1–C2–N3 118°, N1–C2–C4 109°, N3–C2–C4 109°, C2–C4–Cl5 111°